Geometry and vibrations (computed, gas phase, Å, at the energy minimum):

CN(C)c1cccc(C=O)c1NO[C@@H](C[N+](=O)[O-])[C@@H]1NC[C@H]1N, C14H21N5O4:

Harmonic vibrations (cm^-1): 17, 20, 36, 50, 58, 63, 75, 108, 121, 126, 136, 141, 167, 191, 216, 232, 248, 263, 276, 295, 307, 337, 352, 361, 369, 396, 402, 429, 438, 474, 487, 510, 532, 565, 591, 635, 654, 666, 683, 708, 748, 770, 802, 808, 820, 846, 897, 914, 917, 931, 944, 957, 977, 984, 990, 1015, 1022, 1034, 1056, 1081, 1082, 1106, 1116, 1129, 1131, 1150, 1177, 1182, 1186, 1189, 1219, 1228, 1232, 1238, 1245, 1279, 1293, 1295, 1308, 1324, 1343, 1360, 1368, 1378, 1392, 1415, 1431, 1438, 1444, 1464, 1470, 1476, 1478, 1498, 1501, 1508, 1516, 1521, 1534, 1542, 1609, 1632, 1643, 1662, 1726, 2958, 2969, 2983, 3022, 3037, 3081, 3084, 3088, 3093, 3099, 3105, 3128, 3160, 3174, 3181, 3203, 3221, 3431, 3440, 3505, 3597
Zero-point energy: 227.7 kcal/mol
Entropy at 298.15 K (vibrations below 60 cm^-1 counted as 60): 658.6 J/(mol K)
Rotational constants (GHz): 0.364, 0.183, 0.152

44
CN(C)c1cccc(C=O)c1NO[C@@H](C[N+](=O)[O-])[C@@H]1NC[C@H]1N
H 0.79 4.43 -3.13
H -2.82 -0.42 -0.73
H -1.43 -0.08 4.13
N 0.81 -0.54 -1.31
N 1.01 -1.46 3.96
C 0.01 -1.67 0.59
O -0.66 -4.40 0.12
H 1.71 -2.73 1.44
H -1.12 3.60 -1.85
H -3.09 1.67 0.31
H 3.84 1.04 -3.38
H -0.99 -2.24 2.39
C -0.28 2.94 -2.03
H -2.97 2.62 -1.18
C 0.37 -0.63 2.98
H 1.58 -0.92 4.59
H 1.13 -0.05 2.45
C 0.80 3.42 -2.76
H 1.72 -0.93 -1.52
N -1.45 1.16 -0.83
C 1.85 2.57 -3.04
H 2.70 2.92 -3.63
C 0.98 -2.85 0.64
O 0.71 -0.52 0.13
H -2.77 0.41 -2.31
H 0.33 -1.97 4.52
H -0.71 1.34 3.33
O 3.26 -0.69 -2.53
H -1.45 -0.69 -1.84
C -0.54 -1.34 1.95
H -1.87 2.94 0.19
H -0.80 -1.90 -0.10
C -2.39 2.16 -0.36
C -0.86 0.26 3.26
O 0.52 -4.75 1.91
C 3.06 0.48 -2.84
H 1.45 -2.99 -0.33
C -2.16 0.05 -1.47
H -1.26 0.42 1.24
N 0.22 -4.11 0.92
C 1.85 1.26 -2.55
C -0.34 1.63 -1.55
C 0.77 0.78 -1.78
N -1.51 -0.21 2.00

CN(C)c1cccc(C=O)c1NO[C@@H](C[N+](=O)[O-])[C@H]1NC[C@@H]1N, C14H21N5O4:

Harmonic vibrations (cm^-1): 25, 34, 46, 52, 62, 70, 78, 100, 110, 135, 139, 149, 161, 181, 205, 228, 241, 252, 268, 286, 298, 310, 320, 354, 370, 389, 408, 422, 472, 493, 510, 523, 539, 555, 589, 602, 632, 646, 662, 755, 767, 807, 813, 819, 834, 841, 890, 896, 908, 927, 948, 970, 971, 988, 1007, 1013, 1022, 1032, 1045, 1076, 1080, 1101, 1110, 1124, 1138, 1152, 1172, 1179, 1181, 1188, 1209, 1218, 1225, 1233, 1254, 1267, 1287, 1294, 1313, 1333, 1335, 1342, 1360, 1377, 1389, 1403, 1420, 1423, 1434, 1446, 1454, 1477, 1483, 1492, 1496, 1507, 1510, 1516, 1524, 1530, 1609, 1636, 1650, 1662, 1740, 2974, 2980, 2987, 3006, 3031, 3041, 3044, 3084, 3087, 3106, 3107, 3134, 3139, 3179, 3192, 3205, 3213, 3383, 3509, 3532, 3601
Zero-point energy: 227.4 kcal/mol
Entropy at 298.15 K (vibrations below 60 cm^-1 counted as 60): 660.8 J/(mol K)
Rotational constants (GHz): 0.396, 0.181, 0.133

44
CN(C)c1cccc(C=O)c1NO[C@@H](C[N+](=O)[O-])[C@H]1NC[C@@H]1N
C -1.71 -1.72 4.07
H -0.92 1.45 1.64
C 2.11 3.10 -1.81
N -1.45 -3.98 2.91
H 1.76 3.93 1.47
O 0.48 2.21 2.86
O 0.54 -2.62 -1.55
C 1.28 1.99 -1.85
H -1.05 -4.30 2.04
C 2.30 3.80 -0.61
N -0.13 0.38 -0.75
H -0.98 -2.17 4.75
C 2.13 1.27 -4.01
O 0.18 -3.90 0.17
H 3.09 1.11 -3.53
H -2.10 -2.92 0.09
H 2.62 3.42 -2.70
C -1.36 -2.21 -0.27
N 1.07 1.20 -3.01
C -0.23 1.42 -3.63
C -1.06 -1.14 0.77
H -2.61 -1.44 4.61
C -1.85 -2.59 2.81
H -2.84 -2.44 2.36
O 0.11 -0.41 0.43
N -0.12 -2.98 -0.58
H -0.37 -0.13 3.59
H 1.97 0.49 -4.74
H -0.40 0.66 -4.39
H -1.02 1.34 -2.88
N -1.15 -0.65 3.21
C 0.06 1.94 1.76
H 2.95 4.66 -0.60
H -1.92 -0.47 0.79
C -0.82 -1.65 2.17
C 1.64 3.40 0.53
H -2.23 -4.58 3.14
H -1.67 -1.76 -1.21
C 0.79 2.29 0.51
H -0.30 2.41 -4.09
C 0.63 1.56 -0.67
H 0.25 -0.16 -1.53
H 0.18 -2.07 2.26
H 2.15 2.24 -4.53

CC[C@@]1(/C=N/O)O[C@@](C(N)=O)(S(N)(=O)=O)O[C@]1(S)OC(F)(F)F, C8H12F3N3O7S2:

Harmonic vibrations (cm^-1): 38, 51, 62, 68, 71, 77, 97, 99, 122, 136, 158, 163, 180, 184, 188, 200, 229, 247, 261, 276, 286, 295, 322, 329, 356, 365, 380, 396, 405, 412, 439, 450, 454, 465, 500, 514, 515, 550, 587, 611, 627, 643, 649, 683, 706, 736, 752, 788, 814, 833, 854, 900, 917, 935, 970, 988, 1008, 1014, 1031, 1058, 1090, 1110, 1120, 1130, 1132, 1162, 1177, 1192, 1214, 1236, 1247, 1269, 1288, 1294, 1341, 1384, 1415, 1423, 1432, 1449, 1488, 1505, 1513, 1610, 1628, 1698, 1766, 2711, 3039, 3048, 3115, 3130, 3145, 3147, 3472, 3542, 3609, 3705, 3836
Zero-point energy: 149.0 kcal/mol
Entropy at 298.15 K (vibrations below 60 cm^-1 counted as 60): 672.4 J/(mol K)
Rotational constants (GHz): 0.339, 0.192, 0.185

35
CC[C@@]1(/C=N/O)O[C@@](C(N)=O)(S(N)(=O)=O)O[C@]1(S)OC(F)(F)F
H 2.46 -0.85 3.26
N 0.15 1.85 -2.14
H -0.94 4.12 1.39
C 1.96 -0.19 2.55
H -2.55 -2.54 -0.05
O 2.56 -2.02 -0.43
C 0.35 0.57 -2.43
H 0.16 2.17 -1.18
C -0.55 1.20 1.65
F -4.07 -0.56 -0.35
S -1.80 -2.17 1.00
O -1.95 0.12 -0.51
H -0.13 2.47 -2.88
O -1.07 3.32 1.89
C -1.04 -0.80 0.12
O 0.27 0.06 -3.54
H 1.69 0.72 3.07
C 0.01 -0.01 0.97
F -3.58 1.51 -0.64
S 2.27 -1.22 -1.58
O -0.28 -1.28 -0.95
H 1.05 -1.81 1.46
F -3.24 0.58 1.27
H 2.67 0.06 1.76
H 1.46 -1.72 -3.55
N 1.90 -2.23 -2.79
O 3.17 -0.23 -2.06
N -0.49 2.34 1.09
H 0.05 -1.17 2.76
C 0.75 -0.90 1.97
H 1.34 -3.00 -2.47
O 0.89 0.44 -0.06
H -1.01 1.08 2.63
C 0.72 -0.31 -1.21
C -3.19 0.40 -0.04

CC[C@@]1(/C=N/O)O[C@](C(N)=O)(S(N)(=O)=O)O[C@]1(S)OC(F)(F)F, C8H12F3N3O7S2:

Harmonic vibrations (cm^-1): 30, 43, 53, 67, 70, 79, 84, 92, 104, 128, 149, 173, 178, 189, 201, 222, 229, 257, 265, 275, 285, 293, 312, 322, 351, 365, 381, 392, 402, 412, 424, 437, 458, 477, 491, 514, 522, 563, 585, 609, 633, 645, 647, 680, 710, 740, 765, 786, 814, 840, 864, 902, 923, 935, 964, 996, 1006, 1011, 1038, 1055, 1086, 1095, 1111, 1130, 1142, 1156, 1174, 1187, 1222, 1232, 1241, 1255, 1288, 1293, 1334, 1382, 1396, 1420, 1422, 1447, 1487, 1506, 1515, 1604, 1635, 1701, 1782, 2698, 3047, 3055, 3111, 3127, 3134, 3139, 3453, 3546, 3621, 3705, 3833
Zero-point energy: 148.9 kcal/mol
Entropy at 298.15 K (vibrations below 60 cm^-1 counted as 60): 674.9 J/(mol K)
Rotational constants (GHz): 0.278, 0.219, 0.204

35
CC[C@@]1(/C=N/O)O[C@](C(N)=O)(S(N)(=O)=O)O[C@]1(S)OC(F)(F)F
H 0.62 0.93 2.25
H 2.78 3.11 1.31
C 2.33 -2.29 0.83
N 1.64 1.89 0.49
C 0.61 -1.16 -0.47
H 0.13 2.71 -2.32
H 1.94 -1.96 -2.21
F 3.24 -2.80 0.00
S 0.71 -2.35 -1.83
H 0.92 -0.65 2.78
H -1.06 2.10 -3.46
C 1.53 1.22 -0.59
C 0.33 0.35 -0.83
H -4.61 -0.09 0.21
O -2.06 0.87 2.73
O 2.83 2.62 0.49
H -3.56 0.47 1.49
O 1.79 -1.14 0.34
N -3.71 -0.05 0.63
C -2.69 -0.63 -0.01
H 2.30 1.27 -1.36
H -1.47 2.24 -1.75
C -1.28 -0.46 0.63
N 0.29 0.14 2.79
H -1.01 -0.15 -2.41
S -1.24 -0.27 2.46
O -2.76 -1.22 -1.07
C -0.68 1.99 -2.45
O -0.67 0.70 0.13
O -0.49 -1.56 0.28
F 2.96 -1.95 1.96
H 0.60 0.31 -2.95
F 1.45 -3.23 1.11
C -0.20 0.56 -2.24
O -1.51 -1.53 3.05

CN([C@@H]1CCCC[C@@H]2CCNC[C@@H]2C1)[C@H]1CCO[C@H](CCO)C1, C19H36N2O2:

Harmonic vibrations (cm^-1): 27, 35, 46, 64, 77, 96, 120, 133, 151, 169, 181, 192, 223, 233, 236, 269, 272, 281, 310, 316, 320, 349, 364, 383, 396, 410, 423, 430, 460, 469, 486, 499, 508, 519, 540, 573, 576, 586, 624, 696, 746, 779, 784, 812, 819, 829, 855, 871, 883, 887, 902, 910, 914, 927, 949, 952, 970, 992, 992, 1008, 1026, 1035, 1049, 1053, 1057, 1061, 1080, 1092, 1097, 1105, 1121, 1124, 1135, 1142, 1146, 1151, 1160, 1166, 1174, 1185, 1204, 1207, 1216, 1233, 1238, 1244, 1258, 1260, 1262, 1279, 1286, 1289, 1297, 1300, 1306, 1324, 1333, 1339, 1348, 1358, 1360, 1366, 1373, 1376, 1382, 1383, 1386, 1393, 1396, 1401, 1409, 1410, 1413, 1420, 1422, 1431, 1434, 1458, 1461, 1476, 1479, 1480, 1486, 1489, 1490, 1492, 1494, 1501, 1505, 1508, 1514, 1519, 1520, 1522, 1532, 2927, 2937, 2938, 2955, 2988, 3011, 3014, 3015, 3016, 3020, 3024, 3030, 3033, 3036, 3036, 3046, 3047, 3055, 3057, 3060, 3064, 3066, 3073, 3076, 3080, 3083, 3086, 3089, 3093, 3095, 3101, 3105, 3111, 3146, 3532, 3756
Zero-point energy: 343.2 kcal/mol
Entropy at 298.15 K (vibrations below 60 cm^-1 counted as 60): 639.3 J/(mol K)
Rotational constants (GHz): 0.565, 0.113, 0.104

59
CN([C@@H]1CCCC[C@@H]2CCNC[C@@H]2C1)[C@H]1CCO[C@H](CCO)C1
C 0.54 -0.41 0.10
H 0.92 1.94 1.60
H 4.53 0.35 4.34
C 2.35 2.48 3.07
C -3.17 0.11 -2.91
H 2.98 0.38 -1.45
H 0.06 -1.90 2.24
C 3.71 2.06 3.60
H 1.61 2.28 3.85
H 2.52 2.95 -1.39
C 1.96 1.70 1.80
H 3.69 1.59 0.46
H 1.00 2.55 -0.62
H 1.99 1.15 -2.65
H -5.04 -1.49 -3.44
H 4.20 0.01 1.96
C -0.81 -1.70 1.61
H 2.34 3.55 2.86
C -4.32 0.23 -3.90
H -2.39 -0.53 -3.33
H -2.88 -2.65 -2.81
C -2.52 -0.38 -0.48
H -2.79 -3.01 0.22
H 1.81 -1.75 1.21
H -2.02 0.60 -0.49
H -5.10 0.87 -3.48
H -1.09 -1.40 -1.70
N 3.66 0.64 3.92
H 0.06 0.47 0.54
C -2.29 -2.82 -0.74
C -3.35 -2.75 -1.82
H -1.30 -0.79 2.00
H 3.43 -1.21 2.98
H -2.98 -0.49 0.50
H -2.73 1.10 -2.77
H -3.97 0.69 -4.82
C 2.02 0.89 -1.59
C 2.03 2.19 -0.77
H 1.31 -0.02 2.86
H -3.97 -3.64 -1.84
C 3.42 -0.15 2.72
H -4.43 0.28 -1.20
H 3.94 2.61 4.51
N -0.38 -1.56 0.22
C 2.77 2.17 0.57
C -3.63 -0.38 -1.53
O -4.26 -1.67 -1.60
C 2.07 0.19 2.10
O -4.85 -1.03 -4.26
H -1.49 -2.54 1.71
C 0.86 -0.08 -1.36
H 2.69 -0.63 0.23
C -1.52 -1.51 -0.71
H -1.61 -3.65 -0.93
H -0.03 0.35 -1.83
H 3.09 3.20 0.77
C 1.83 -0.71 0.89
H 1.07 -1.01 -1.89
H 4.49 2.29 2.86